Calculated tautomers (isolated molecules, 298.15 K, ±2 kJ/mol):

| tautomer A | tautomer B | ΔH (A to B) (kJ/mol) | ΔG (A to B) (kJ/mol) |
| --- | --- | --- | --- |
| C=C(O)C1CN(C(C)(C)C)CCO1 | CC(=O)C1CN(C(C)(C)C)CCO1 | -43.5 | -48.0 |
| CC(O)=C1CN(C(C)(C)C)CCO1 | CC(=O)C1CN(C(C)(C)C)CCO1 | -38.3 | -38.6 |
| C=C(O)N1CCOC(=C(C)O)C1 | CC(=O)C1CN(C(C)=O)CCO1 | -136.9 | -140.0 |
| C=C(O)C1CN(C(C)=O)CCO1 | CC(=O)C1CN(C(C)=O)CCO1 | -45.5 | -47.5 |
| CC(=O)N1CCOC(=C(C)O)C1 | CC(=O)C1CN(C(C)=O)CCO1 | -36.7 | -38.7 |
| C=C(O)N1CCOC(C(C)=O)C1 | CC(=O)C1CN(C(C)=O)CCO1 | -98.9 | -100.8 |
| CC(O)=C1CN(C(F)(F)F)CCO1 | CC(=O)C1CN(C(F)(F)F)CCO1 | -35.9 | -36.5 |
| C=C(O)C1CN(C(F)(F)F)CCO1 | CC(=O)C1CN(C(F)(F)F)CCO1 | -44.8 | -46.8 |
| C=C(O)C1CN(C(=N)O)CCO1 | CC(=O)C1CN(C(N)=O)CCO1 | -108.0 | -110.4 |
| CC(O)=C1CN(C(=N)O)CCO1 | CC(=O)C1CN(C(N)=O)CCO1 | -99.4 | -100.2 |
| C=C(O)C1CN(C(N)=O)CCO1 | CC(=O)C1CN(C(N)=O)CCO1 | -45.0 | -47.4 |
| CC(=O)C1CN(C(=N)O)CCO1 | CC(=O)C1CN(C(N)=O)CCO1 | -62.8 | -63.1 |
| C=C(O)C1CN(C=O)CCO1 | CC(=O)C1CN(C=O)CCO1 | -45.0 | -47.3 |
| CC(O)=C1CN(C=O)CCO1 | CC(=O)C1CN(C=O)CCO1 | -36.9 | -38.0 |
| CC(O)=C1CN(CO)CCO1 | CC(=O)C1CN(CO)CCO1 | -36.7 | -37.6 |
| C=C(O)C1CN(CO)CCO1 | CC(=O)C1CN(CO)CCO1 | -48.7 | -53.1 |
| CC(O)=C1CN(F)CCO1 | CC(=O)C1CN(F)CCO1 | -33.3 | -34.0 |
| C=C(O)C1CN(F)CCO1 | CC(=O)C1CN(F)CCO1 | -47.1 | -49.2 |
| CC(O)=C1CN(N(C)C)CCO1 | CC(=O)C1CN(N(C)C)CCO1 | -38.0 | -38.5 |
| C=C(O)C1CN(N(C)C)CCO1 | CC(=O)C1CN(N(C)C)CCO1 | -44.7 | -46.6 |